**Geometry, computed (gas phase, Å, at the energy minimum)**

24
C7H13NO2S
H 1.299 -1.277 0.666
S -1.435 0.225 1.528
H -1.712 1.258 -0.534
C 1.377 0.810 -1.068
C -0.895 0.653 -0.139
O -0.406 -0.536 2.179
H -2.464 -1.722 0.714
H 0.842 1.354 0.968
N -0.669 -0.540 -0.940
C 1.746 -1.186 -0.322
H 3.400 -0.023 -1.195
H -1.262 -0.529 -1.755
H 0.848 -0.967 -2.330
H 0.257 2.501 -0.227
C -2.809 -0.849 1.258
H 1.542 1.461 -1.924
C 0.431 1.445 -0.038
H -3.581 -0.311 0.713
O -1.908 1.439 2.135
H 2.205 -2.131 -0.603
C 0.738 -0.574 -1.321
H 3.020 0.521 0.449
H -3.167 -1.119 2.248
C 2.605 0.096 -0.462
SMILES: CS(=O)(=O)[C@H]1C[C@H]2CC[C@H]2N1

24
C7H13NO2S
H -0.280 2.095 -1.172
H -3.164 -0.609 -1.565
H -3.192 1.018 -0.838
C -1.255 0.341 0.658
H 2.169 -1.510 1.586
C -2.706 0.044 -0.830
H 0.310 0.606 1.992
N 0.111 0.130 1.122
C 2.922 -1.000 0.994
H 1.494 1.596 0.350
H 0.496 0.825 -2.137
O 1.541 -1.584 -1.123
C -2.552 -0.502 0.636
S 2.182 -0.454 -0.513
H -1.573 1.378 0.839
C -0.005 1.041 -1.195
O 3.156 0.296 -1.258
H -2.346 -1.570 0.627
C -1.156 0.128 -0.818
H 3.341 -0.146 1.520
H -0.806 -0.897 -0.957
H 3.714 -1.682 0.696
H -3.327 -0.266 1.359
C 0.927 0.722 0.030
SMILES: CS(=O)(=O)[C@H]1C[C@@H]2CC[C@H]2N1

24
C7H13NO2S
C -1.327 0.866 0.644
H 2.306 -3.338 1.187
C -0.585 2.208 0.824
C -1.296 1.066 -0.911
C 0.375 -0.464 -0.177
H -1.053 -0.928 -1.718
H -2.255 1.126 -1.420
N -0.517 -0.310 0.970
C -0.568 2.417 -0.711
H -2.294 0.795 1.133
H 0.392 2.095 1.292
H 0.203 0.195 -2.266
O 1.824 -2.235 -1.424
C 1.968 -2.305 1.177
O -0.160 -3.005 -0.137
H 0.424 2.463 -1.161
S 0.977 -2.136 -0.272
H -1.149 2.956 1.377
H -1.124 -1.126 0.980
H -1.137 3.279 -1.050
C -0.431 -0.079 -1.426
H 2.815 -1.629 1.106
H 1.255 0.174 -0.062
H 1.355 -2.086 2.046
SMILES: CS(=O)(=O)[C@H]1C[C@@H]2CC[C@@H]2N1

44
C14H23N3O3S
H -2.234 1.346 0.187
C -1.114 3.182 -2.034
H -2.895 3.390 -0.762
N -0.007 -0.155 4.709
H -1.338 -3.050 2.587
C 1.245 -0.032 4.215
H -1.494 4.243 -0.153
H 1.933 0.702 4.595
H 0.125 0.689 -3.795
H -0.234 3.827 -2.087
O 0.115 -2.017 -3.131
H 0.637 2.130 -0.418
C 0.118 -1.644 3.213
H -0.906 -1.507 -1.442
C -1.420 2.072 0.187
S 1.378 -1.448 -2.734
H 3.014 -2.047 -1.159
H 2.229 -1.188 2.623
N -0.947 -0.852 -0.672
H -1.571 1.098 -2.185
H -1.772 3.453 -2.858
H 2.076 0.414 -1.595
H -1.367 -0.720 1.341
C -0.251 1.509 -0.598
C -1.814 3.328 -0.649
H 0.330 -3.624 2.440
C -1.262 -1.477 0.559
H -2.202 -2.025 0.465
H 0.826 -0.211 0.251
H -0.435 0.379 5.441
C -0.319 -2.758 2.318
C 1.078 0.089 -1.893
C -0.686 1.725 -2.038
O 2.374 -1.205 -3.738
N -0.716 -1.127 4.111
C 1.368 -0.986 3.234
C 2.074 -2.482 -1.487
O -0.232 -2.402 0.948
C 0.457 1.144 -2.864
H -1.183 2.321 1.221
H 1.366 -2.588 -0.666
H 2.252 -3.440 -1.970
C 0.199 0.047 -0.607
H 1.207 1.895 -3.109
SMILES: CS(=O)(=O)[C@H]1C[C@@H]2CCC[C@H]2[C@H]1NCOCc1cc[nH]n1